Conformers (calculated, gas phase, atoms numbered as in the SMILES, hydrogens last, machine-learned potential, ±0.1 kcal/mol)

C=C[C@@H](O)C[C@@H](O)C=C

conformer,shape,ΔE (kcal/mol)
1,C1-C2-C3-O4 125°; C2-C3-O4-H14 165°; C2-C3-C5-C6 169°; C3-C5-C6-O7 59°; C5-C6-O7-H18 178°; hydrogen bond O4-H···O7 1.94 Å,0.00
2,C1-C2-C3-O4 -5°; C2-C3-O4-H14 169°; C2-C3-C5-C6 172°; C3-C5-C6-O7 60°; C5-C6-O7-H18 72°; hydrogen bond O4-H···O7 1.97 Å,0.13
3,C1-C2-C3-O4 -125°; C2-C3-O4-H14 51°; C2-C3-C5-C6 177°; C3-C5-C6-O7 68°; C5-C6-O7-H18 -46°; hydrogen bond O7-H···O4 1.95 Å,0.52
4,C1-C2-C3-O4 126°; C2-C3-O4-H14 165°; C2-C3-C5-C6 175°; C3-C5-C6-O7 62°; C5-C6-O7-H18 72°; hydrogen bond O4-H···O7 1.96 Å,0.70
5,C1-C2-C3-O4 119°; C2-C3-O4-H14 -53°; C2-C3-C5-C6 -180°; C3-C5-C6-O7 176°; C5-C6-O7-H18 179°,0.72

C=C[C@@H](O)C[C@H](O)C=C

conformer,shape,ΔE (kcal/mol)
1,C1-C2-C3-O4 119°; C2-C3-O4-H14 -59°; C2-C3-C5-C6 179°; C3-C5-C6-O7 70°; C5-C6-O7-H18 -43°; hydrogen bond O7-H···O4 1.93 Å,0.00
2,C1-C2-C3-O4 -2°; C2-C3-O4-H14 85°; C2-C3-C5-C6 -58°; C3-C5-C6-O7 -62°; C5-C6-O7-H18 175°; hydrogen bond O4-H···O7 1.94 Å,0.25
3,C1-C2-C3-O4 121°; C2-C3-O4-H14 -58°; C2-C3-C5-C6 177°; C3-C5-C6-O7 -63°; C5-C6-O7-H18 -179°,0.84
4,C1-C2-C3-O4 125°; C2-C3-O4-H14 164°; C2-C3-C5-C6 170°; C3-C5-C6-O7 59°; C5-C6-O7-H18 -177°; hydrogen bond O4-H···O7 1.95 Å,1.18
5,C1-C2-C3-O4 119°; C2-C3-O4-H14 -59°; C2-C3-C5-C6 179°; C3-C5-C6-O7 67°; C5-C6-O7-H18 -42°; hydrogen bond O7-H···O4 1.92 Å,1.80

CCOc1cc(N)cc2c(/N=N/c3ccccc3)c(Cl)nnc12

conformer,shape,ΔE (kcal/mol)
1,C1-C2-O3-C4 179°; C2-O3-C4-C5 1°; C5-C6-N7-H30 27°; C9-C10-N11-N12 -42°; N11-N12-C13-C14 3°,0.00
2,C1-C2-O3-C4 179°; C2-O3-C4-C5 1°; C5-C6-N7-H30 28°; C9-C10-N11-N12 51°; N11-N12-C13-C14 -178°,0.08
3,C1-C2-O3-C4 150°; C2-O3-C4-C5 -141°; C5-C6-N7-H30 -163°; C9-C10-N11-N12 125°; N11-N12-C13-C14 172°,1.59
4,C1-C2-O3-C4 51°; C2-O3-C4-C5 -139°; C5-C6-N7-H30 -163°; C9-C10-N11-N12 125°; N11-N12-C13-C14 -8°,1.76

C#C[C@@H]1CCCC[C@@H]1Cc1ccccc1

conformer,shape,ΔE (kcal/mol)
1,C7-C8-C9-C10 65°; C8-C9-C10-C11 76°; C2 on C3 axial; C9 on C8 equatorial,0.00
2,C7-C8-C9-C10 -65°; C8-C9-C10-C11 78°; C2 on C3 axial; C9 on C8 equatorial,3.19
3,C7-C8-C9-C10 174°; C8-C9-C10-C11 101°,5.36
4,C7-C8-C9-C10 59°; C8-C9-C10-C11 75°,6.26